Conformers, calculated (gas phase, atoms numbered as in the SMILES, hydrogens last, ±0.1 kcal/mol)

**C=C[C@H](COC)C[C@@H](C=C)OC**

{"conformer": "1", "shape": "C1-C2-C3-C4 -122°; C2-C3-C4-O5 -64°; C3-C4-O5-C6 178°; C2-C3-C7-C8 -64°; C3-C7-C8-C9 179°", "energy_above_the_lowest_kcal_per_mol": 0.00}
{"conformer": "2", "shape": "C1-C2-C3-C4 16°; C2-C3-C4-O5 -72°; C3-C4-O5-C6 -179°; C2-C3-C7-C8 -55°; C3-C7-C8-C9 -175°", "energy_above_the_lowest_kcal_per_mol": 1.92}
{"conformer": "3", "shape": "C1-C2-C3-C4 -110°; C2-C3-C4-O5 -176°; C3-C4-O5-C6 -72°; C2-C3-C7-C8 81°; C3-C7-C8-C9 -179°", "energy_above_the_lowest_kcal_per_mol": 2.30}
{"conformer": "4", "shape": "C1-C2-C3-C4 121°; C2-C3-C4-O5 160°; C3-C4-O5-C6 179°; C2-C3-C7-C8 -175°; C3-C7-C8-C9 55°", "energy_above_the_lowest_kcal_per_mol": 2.51}
{"conformer": "5", "shape": "C1-C2-C3-C4 -100°; C2-C3-C4-O5 177°; C3-C4-O5-C6 -180°; C2-C3-C7-C8 -57°; C3-C7-C8-C9 -48°", "energy_above_the_lowest_kcal_per_mol": 2.55}

**C=C[C@H](COC)C[C@H](C=C)c1ccc(Cl)cc1**

{"conformer": "1", "shape": "C1-C2-C3-C4 -122°; C2-C3-C4-O5 -69°; C3-C4-O5-C6 177°; C2-C3-C7-C8 179°; C3-C7-C8-C9 179°", "energy_above_the_lowest_kcal_per_mol": 0.00}
{"conformer": "2", "shape": "C1-C2-C3-C4 -117°; C2-C3-C4-O5 174°; C3-C4-O5-C6 -178°; C2-C3-C7-C8 -164°; C3-C7-C8-C9 -178°", "energy_above_the_lowest_kcal_per_mol": 0.25}
{"conformer": "3", "shape": "C1-C2-C3-C4 -116°; C2-C3-C4-O5 -177°; C3-C4-O5-C6 -69°; C2-C3-C7-C8 -70°; C3-C7-C8-C9 -68°", "energy_above_the_lowest_kcal_per_mol": 0.30}
{"conformer": "4", "shape": "C1-C2-C3-C4 6°; C2-C3-C4-O5 178°; C3-C4-O5-C6 179°; C2-C3-C7-C8 54°; C3-C7-C8-C9 -172°", "energy_above_the_lowest_kcal_per_mol": 0.38}
{"conformer": "5", "shape": "C1-C2-C3-C4 -119°; C2-C3-C4-O5 64°; C3-C4-O5-C6 -178°; C2-C3-C7-C8 -65°; C3-C7-C8-C9 -65°", "energy_above_the_lowest_kcal_per_mol": 0.66}